Calculated enthalpies of homolysis (isolated molecules, 298.15 K, some bonds left out, machine-learned potential, ±2 kJ/mol):

**C=Cc1cc(C)cc(C(=O)OC)c1**

| bond | radicals formed | enthalpy of homolysis (kJ/mol) |
| --- | --- | --- |
| C-C | vinyl radical ([CH]=C) + COC(=O)c1c[c]cc(C)c1 | 485 |
| C-C | C=Cc1c[c]cc(C(=O)OC)c1 + methyl radical ([CH3]) | 433 |
| C-C | C=Cc1c[c]cc(C)c1 + CO[C]=O | 451 |
| C-O | C=Cc1cc(C)cc([C]=O)c1 + methoxy radical (C[O]) | 420 |
| C-O | C=Cc1cc(C)cc(C([O])=O)c1 + methyl radical ([CH3]) | 365 |
| C-H | [CH]=Cc1cc(C)cc(C(=O)OC)c1 + hydrogen atom ([H]) | 464 |
| C-H | C=[C]c1cc(C)cc(C(=O)OC)c1 + hydrogen atom ([H]) | 433 |
| C-H | C=Cc1[c]c(C)cc(C(=O)OC)c1 + hydrogen atom ([H]) | 472 |
| C-H | [CH2]c1cc(C=C)cc(C(=O)OC)c1 + hydrogen atom ([H]) | 376 |
| C-H | C=Cc1cc(C)[c]c(C(=O)OC)c1 + hydrogen atom ([H]) | 476 |
| C-H | [CH2]OC(=O)c1cc(C)cc(C=C)c1 + hydrogen atom ([H]) | 415 |
| C-H | C=Cc1[c]c(C(=O)OC)cc(C)c1 + hydrogen atom ([H]) | 474 |

**CSCN=CCC(C)=O**

| bond | radicals formed | enthalpy of homolysis (kJ/mol) |
| --- | --- | --- |
| C-S | methyl radical ([CH3]) + CC(=O)CC=NC[S] | 312 |
| C-S | C[S] + [CH2]N=CCC(C)=O | 256 |
| C-N | [CH2]SC + CC(=O)CC=[N] | 284 |
| C-C | [CH]=NCSC + [CH2]C(C)=O | 355 |
| C-C | [CH2]C=NCSC + acetyl radical (C[C]=O) | 299 |
| C-C | CSCN=CC[C]=O + methyl radical ([CH3]) | 356 |
| C-H | [CH2]SCN=CCC(C)=O + hydrogen atom ([H]) | 396 |
| C-H | CS[CH]N=CCC(C)=O + hydrogen atom ([H]) | 339 |
| C-H | CSCN=[C]CC(C)=O + hydrogen atom ([H]) | 410 |
| C-H | CSCN=C[CH]C(C)=O + hydrogen atom ([H]) | 355 |
| C-H | [CH2]C(=O)CC=NCSC + hydrogen atom ([H]) | 400 |

**CC(=O)OCNC(=O)c1cccc(C(N)=O)c1**

| bond | radicals formed | enthalpy of homolysis (kJ/mol) |
| --- | --- | --- |
| C-C | methyl radical ([CH3]) + NC(=O)c1cccc(C(=O)NCO[C]=O)c1 | 399 |
| C-O | acetyl radical (C[C]=O) + NC(=O)c1cccc(C(=O)NC[O])c1 | 424 |
| C-O | CC([O])=O + [CH2]NC(=O)c1cccc(C(N)=O)c1 | 358 |
| C-N | [CH2]OC(C)=O + [NH]C(=O)c1cccc(C(N)=O)c1 | 412 |
| C-N | CC(=O)OC[NH] + NC(=O)c1cccc([C]=O)c1 | 415 |
| C-C | CC(=O)OCN[C]=O + NC(=O)c1c[c]ccc1 | 429 |
| C-C | CC(=O)OCNC(=O)c1c[c]ccc1 + N[C]=O | 423 |
| C-N | CC(=O)OCNC(=O)c1cccc([C]=O)c1 + amino radical ([NH2]) | 414 |
| C-H | [CH2]C(=O)OCNC(=O)c1cccc(C(N)=O)c1 + hydrogen atom ([H]) | 412 |
| C-H | CC(=O)O[CH]NC(=O)c1cccc(C(N)=O)c1 + hydrogen atom ([H]) | 411 |
| N-H | CC(=O)OC[N]C(=O)c1cccc(C(N)=O)c1 + hydrogen atom ([H]) | 447 |
| C-H | CC(=O)OCNC(=O)c1[c]ccc(C(N)=O)c1 + hydrogen atom ([H]) | 466 |
| C-H | CC(=O)OCNC(=O)c1c[c]cc(C(N)=O)c1 + hydrogen atom ([H]) | 474 |
| C-H | CC(=O)OCNC(=O)c1cc[c]c(C(N)=O)c1 + hydrogen atom ([H]) | 466 |
| N-H | CC(=O)OCNC(=O)c1cccc(C([NH])=O)c1 + hydrogen atom ([H]) | 466 |
| C-H | CC(=O)OCNC(=O)c1[c]c(C(N)=O)ccc1 + hydrogen atom ([H]) | 473 |

**C=CC(S)c1nnc(C(=O)C2CCOC2)o1**

| bond | radicals formed | enthalpy of homolysis (kJ/mol) |
| --- | --- | --- |
| C-C | vinyl radical ([CH]=C) + O=C(c1nnc([CH]S)o1)C1CCOC1 | 344 |
| C-S | C=C[CH]c1nnc(C(=O)C2CCOC2)o1 + sulfanyl radical ([SH]) | 212 |
| C-C | C=C[CH]S + O=C(c1nn[c]o1)C1CCOC1 | 398 |
| C-C | C=CC(S)c1nn[c]o1 + O=[C]C1CCOC1 | 441 |
| C-C | C=CC(S)c1nnc([C]=O)o1 + [CH]1CCOC1 | 366 |
| C-H | [CH]=CC(S)c1nnc(C(=O)C2CCOC2)o1 + hydrogen atom ([H]) | 469 |
| C-H | C=[C]C(S)c1nnc(C(=O)C2CCOC2)o1 + hydrogen atom ([H]) | 461 |
| C-H | C=C[C](S)c1nnc(C(=O)C2CCOC2)o1 + hydrogen atom ([H]) | 308 |
| S-H | C=CC([S])c1nnc(C(=O)C2CCOC2)o1 + hydrogen atom ([H]) | 370 |
| C-H | C=CC(S)c1nnc(C(=O)[C]2CCOC2)o1 + hydrogen atom ([H]) | 367 |
| C-H | C=CC(S)c1nnc(C(=O)C2[CH]COC2)o1 + hydrogen atom ([H]) | 417 |
| C-H | C=CC(S)c1nnc(C(=O)C2C[CH]OC2)o1 + hydrogen atom ([H]) | 394 |
| C-H | C=CC(S)c1nnc(C(=O)C2[CH]OCC2)o1 + hydrogen atom ([H]) | 391 |

**C=Cc1cnc(C(C)C)cn1**

| bond | radicals formed | enthalpy of homolysis (kJ/mol) |
| --- | --- | --- |
| C-C | vinyl radical ([CH]=C) + CC(C)c1cn[c]cn1 | 473 |
| C-C | C=Cc1cn[c]cn1 + isopropyl radical (C[CH]C) | 414 |
| C-C | C=Cc1cnc([CH]C)cn1 + methyl radical ([CH3]) | 314 |
| C-H | [CH]=Cc1cnc(C(C)C)cn1 + hydrogen atom ([H]) | 467 |
| C-H | C=Cc1[c]nc(C(C)C)cn1 + hydrogen atom ([H]) | 444 |
| C-H | C=Cc1cnc([C](C)C)cn1 + hydrogen atom ([H]) | 355 |
| C-H | [CH2]C(C)c1cnc(C=C)cn1 + hydrogen atom ([H]) | 429 |
| C-H | C=Cc1cnc(C(C)C)[c]n1 + hydrogen atom ([H]) | 445 |

**Cc1ccc2c(C(F)(F)F)c[nH]c2c1**

| bond | radicals formed | enthalpy of homolysis (kJ/mol) |
| --- | --- | --- |
| C-C | methyl radical ([CH3]) + FC(F)(F)c1c[nH]c2c[c]ccc12 | 433 |
| C-C | Cc1ccc2[c]c[nH]c2c1 + F[C](F)F | 499 |
| C-F | Cc1ccc2c([C](F)F)c[nH]c2c1 + fluorine atom ([F]) | 506 |
| C-H | [CH2]c1ccc2c(C(F)(F)F)c[nH]c2c1 + hydrogen atom ([H]) | 373 |
| C-H | Cc1[c]cc2c(C(F)(F)F)c[nH]c2c1 + hydrogen atom ([H]) | 473 |
| C-H | Cc1c[c]c2c(C(F)(F)F)c[nH]c2c1 + hydrogen atom ([H]) | 477 |
| C-H | Cc1ccc2c(C(F)(F)F)[c][nH]c2c1 + hydrogen atom ([H]) | 505 |
| N-H | Cc1ccc2c(c1)[N]C=C2C(F)(F)F + hydrogen atom ([H]) | 396 |
| C-H | Cc1[c]c2[nH]cc(C(F)(F)F)c2cc1 + hydrogen atom ([H]) | 476 |

**COc1cnc(CO)cn1**

| bond | radicals formed | enthalpy of homolysis (kJ/mol) |
| --- | --- | --- |
| C-O | methyl radical ([CH3]) + [O]c1cnc(CO)cn1 | 300 |
| C-O | methoxy radical (C[O]) + OCc1cn[c]cn1 | 437 |
| C-C | COc1cn[c]cn1 + [CH2]O | 412 |
| C-O | [CH2]c1cnc(OC)cn1 + hydroxyl radical ([OH]) | 346 |
| C-H | [CH2]Oc1cnc(CO)cn1 + hydrogen atom ([H]) | 413 |
| C-H | COc1[c]nc(CO)cn1 + hydrogen atom ([H]) | 451 |
| C-H | COc1cnc([CH]O)cn1 + hydrogen atom ([H]) | 334 |
| O-H | COc1cnc(C[O])cn1 + hydrogen atom ([H]) | 442 |
| C-H | COc1cnc(CO)[c]n1 + hydrogen atom ([H]) | 451 |

**CC(=O)Nc1cncc(F)c1**

| bond | radicals formed | enthalpy of homolysis (kJ/mol) |
| --- | --- | --- |
| C-C | methyl radical ([CH3]) + O=[C]Nc1cncc(F)c1 | 372 |
| C-N | acetyl radical (C[C]=O) + [NH]c1cncc(F)c1 | 351 |
| C-N | CC([NH])=O + Fc1c[c]cnc1 | 460 |
| C-F | CC(=O)Nc1c[c]cnc1 + fluorine atom ([F]) | 525 |
| C-H | [CH2]C(=O)Nc1cncc(F)c1 + hydrogen atom ([H]) | 410 |
| N-H | CC(=O)[N]c1cncc(F)c1 + hydrogen atom ([H]) | 409 |
| C-H | CC(=O)Nc1[c]ncc(F)c1 + hydrogen atom ([H]) | 447 |
| C-H | CC(=O)Nc1cn[c]c(F)c1 + hydrogen atom ([H]) | 458 |
| C-H | CC(=O)Nc1[c]c(F)cnc1 + hydrogen atom ([H]) | 482 |